Electron affinities of radicals, computed (isolated molecules, 298.15 K, machine-learned potential, ±2 kJ/mol):

radical	anion	electron affinity (kJ/mol)
[CH2]C(=O)Nc1c[nH]c(=O)nc1N	[CH2-]C(=O)Nc1c[nH]c(=O)nc1N	245
CC(=O)[N]c1c[nH]c(=O)nc1N	CC(=O)[N-]c1c[nH]c(=O)nc1N	287
CC(=O)NC1=C[N]C(=O)N=C1N	CC(=O)Nc1c[n-]c(=O)nc1N	311
CC(=O)Nc1c[nH]c(=O)nc1[NH]	CC(=O)Nc1c[nH]c(=O)nc1[NH-]	334